# Geometry of OCC1CCN(F)CC1, C6H12FNO, calculated (isolated molecules, Å, at the energy minimum)

Rotational constants (GHz): 3.246, 1.003, 0.899

21
C6H12FNO
H 1.0664 2.1730 0.1648
H -1.3304 1.6095 0.4183
H 0.2715 0.1103 1.5400
H -1.0680 -1.9596 1.6396
H -1.2763 0.6157 -1.0327
N 1.5044 0.9653 -1.4077
H 2.5454 -0.8133 -1.3318
H 0.1919 -1.5127 -1.0402
C -0.2475 -0.2465 0.6428
C 0.5109 1.7492 -0.6755
C 1.8850 -0.2436 -0.6819
H 1.1112 -1.9193 0.4046
H 2.4791 0.1211 0.1596
C -1.4260 -1.0787 1.0971
O -2.2470 -0.2743 1.9330
C 0.7191 -1.0873 -0.1838
F 0.7845 0.4700 -2.5593
C -0.6906 0.9599 -0.1773
H -3.0121 -0.7880 2.1934
H -1.9849 -1.4222 0.2195
H 0.2134 2.5714 -1.3225